Distorted molecules: computed positions (Å), displacements from the relaxed shape (Å), forces (eV/Å, ±0.009) and work on the way back, half of force times distance (eV); atoms in the order of the SMILES, hydrogens last

# C/N=C(/CCCO)c1ccc(C)cc1

Positions:
C1 -0.566 2.369 -1.075
N2 0.124 1.202 -1.595
C3 0.199 0.123 -0.920
C4 0.879 -1.092 -1.499
C5 1.232 -1.080 -2.984
C6 2.407 -0.195 -3.390
O7 2.065 1.156 -3.600
C8 -0.324 -0.053 0.468
C9 -1.313 -0.996 0.746
C10 -1.780 -1.167 2.044
C11 -1.258 -0.421 3.099
C12 -1.771 -0.601 4.500
C13 -0.258 0.509 2.818
C14 0.200 0.696 1.520
H15 -1.194 2.768 -1.869
H16 0.168 3.136 -0.828
H17 -1.178 2.169 -0.195
H18 1.781 -1.272 -0.902
H19 0.232 -1.948 -1.287
H20 0.360 -0.799 -3.577
H21 1.483 -2.108 -3.256
H22 3.199 -0.285 -2.636
H23 2.818 -0.562 -4.332
H24 1.353 1.356 -2.968
H25 -1.729 -1.592 -0.055
H26 -2.552 -1.899 2.240
H27 -2.116 -1.620 4.663
H28 -0.998 -0.378 5.233
H29 -2.612 0.068 4.693
H30 0.171 1.090 3.623
H31 0.884 1.335 1.345

Displacements:
C1 0.000 0.000 0.000
N2 0.000 0.000 0.000
C3 0.000 0.000 0.000
C4 0.000 0.000 0.000
C5 0.000 0.000 0.000
C6 0.000 0.000 0.000
O7 0.000 0.000 0.000
C8 0.000 0.000 0.000
C9 0.000 0.000 0.000
C10 0.000 0.000 0.000
C11 0.000 0.000 0.000
C12 0.000 0.000 0.000
C13 0.000 0.000 0.000
C14 0.000 0.000 0.000
H15 0.000 0.000 0.000
H16 0.000 0.000 0.000
H17 0.000 0.000 0.000
H18 0.000 0.000 0.000
H19 0.000 0.000 0.000
H20 0.000 0.000 0.000
H21 0.000 0.000 0.000
H22 0.000 0.000 0.000
H23 0.000 0.000 0.000
H24 0.000 0.000 0.000
H25 0.000 0.000 0.000
H26 0.000 0.000 0.000
H27 0.000 0.000 0.000
H28 0.000 0.000 0.000
H29 0.000 0.000 0.000
H30 0.000 0.000 0.000
H31 -0.093 -0.088 0.024

Forces:
C1 -0.021 -0.010 0.016
N2 0.010 0.021 -0.029
C3 -0.016 -0.010 0.026
C4 0.010 0.009 0.020
C5 0.012 -0.016 -0.014
C6 0.004 -0.007 -0.016
O7 -0.013 0.011 0.005
C8 -0.091 -0.096 0.035
C9 0.006 0.001 -0.029
C10 0.019 0.005 -0.025
C11 0.026 0.034 0.060
C12 -0.013 0.016 0.011
C13 -0.096 -0.114 -0.057
C14 -4.643 -4.330 1.208
H15 0.003 0.002 0.001
H16 0.015 0.004 0.002
H17 0.003 0.003 -0.008
H18 0.001 -0.003 -0.004
H19 -0.003 -0.006 0.000
H20 -0.014 0.006 -0.009
H21 0.000 0.007 0.008
H22 0.011 -0.003 0.009
H23 -0.002 0.001 0.006
H24 0.002 0.000 -0.005
H25 -0.009 -0.007 0.003
H26 -0.013 -0.007 0.004
H27 -0.006 -0.008 0.005
H28 -0.007 -0.003 -0.011
H29 0.013 -0.011 -0.008
H30 0.012 0.017 0.015
H31 4.804 4.496 -1.221

Work:
C1 0.000
N2 0.000
C3 0.000
C4 0.000
C5 0.000
C6 0.000
O7 0.000
C8 0.000
C9 0.000
C10 0.000
C11 0.000
C12 0.000
C13 0.000
C14 0.000
H15 0.000
H16 0.000
H17 0.000
H18 0.000
H19 0.000
H20 0.000
H21 0.000
H22 0.000
H23 0.000
H24 0.000
H25 0.000
H26 0.000
H27 0.000
H28 0.000
H29 0.000
H30 0.000
H31 0.436

Sum of the work: 0.436 eV. Energy above the relaxed shape: 0.384 eV

# OOC/C=C/CF

Positions:
O1 -2.662 -0.111 0.332
O2 -2.149 1.224 0.554
C3 -0.998 1.361 -0.272
C4 0.154 0.546 0.217
C5 0.704 -0.429 -0.502
C6 1.832 -1.351 -0.058
F7 2.249 -0.935 1.224
H8 -2.265 -0.584 1.073
H9 -1.256 1.109 -1.301
H10 -0.780 2.428 -0.208
H11 0.536 0.769 1.206
H12 0.316 -0.660 -1.489
H13 2.712 -1.128 -0.717
H14 1.585 -2.324 -0.060

Displacements:
O1 0.000 0.000 0.000
O2 0.000 0.000 0.000
C3 0.000 0.000 0.000
C4 0.000 0.000 0.000
C5 0.000 0.000 0.000
C6 -0.021 -0.085 -0.001
F7 0.000 0.000 0.000
H8 0.000 0.000 0.000
H9 0.000 0.000 0.000
H10 0.000 0.000 0.000
H11 0.000 0.000 0.000
H12 0.000 0.000 0.000
H13 0.000 0.000 0.000
H14 0.000 0.000 0.000

Forces:
O1 0.006 0.006 0.009
O2 0.024 -0.020 0.001
C3 0.041 0.064 -0.063
C4 0.181 -0.077 0.082
C5 0.144 -0.968 0.011
C6 1.523 5.665 -0.140
F7 -0.260 -0.707 -0.442
H8 -0.006 -0.001 -0.010
H9 0.002 -0.001 0.000
H10 -0.016 0.006 0.001
H11 -0.031 -0.028 0.009
H12 -0.057 0.065 -0.025
H13 -0.710 -0.601 0.398
H14 -0.841 -3.401 0.168

Work:
O1 0.000
O2 0.000
C3 0.000
C4 0.000
C5 0.000
C6 0.257
F7 0.000
H8 0.000
H9 0.000
H10 0.000
H11 0.000
H12 0.000
H13 0.000
H14 0.000

Sum of the work: 0.257 eV. Energy above the relaxed shape: 0.241 eV

# O=C(O)CC(=O)CC(=O)Cc1ccccc1

Positions:
O1 2.569 -0.871 1.786
C2 2.445 -2.088 1.710
O3 2.761 -2.884 2.746
C4 2.099 -2.858 0.519
C5 1.808 -1.910 -0.657
O6 2.661 -1.722 -1.481
C7 0.480 -1.237 -0.794
C8 -0.098 -0.720 0.599
O9 -0.543 -1.491 1.356
C10 0.004 0.731 0.837
C11 -0.958 1.522 -0.022
C12 -0.554 2.279 -1.097
C13 -1.442 2.942 -1.895
C14 -2.763 2.820 -1.721
C15 -3.299 1.961 -0.660
C16 -2.334 1.344 0.149
H17 3.001 -2.297 3.494
H18 2.825 -3.571 0.247
H19 1.135 -3.454 0.770
H20 -0.194 -1.948 -1.173
H21 0.579 -0.401 -1.454
H22 -0.241 0.849 1.912
H23 1.012 1.071 0.622
H24 0.549 2.442 -1.243
H25 -1.067 3.595 -2.669
H26 -3.496 3.342 -2.326
H27 -4.313 1.861 -0.524
H28 -2.703 0.705 1.032

Displacements:
O1 0.024 0.011 0.007
C2 -0.021 -0.005 -0.013
O3 0.013 0.005 -0.009
C4 0.050 0.003 0.014
C5 -0.020 0.004 0.002
O6 -0.025 0.022 0.008
C7 -0.002 -0.021 -0.024
C8 -0.028 0.020 0.036
O9 0.019 0.035 0.014
C10 -0.004 -0.012 -0.006
C11 0.006 0.037 0.019
C12 -0.034 -0.019 -0.016
C13 -0.012 -0.017 0.005
C14 0.032 0.010 -0.033
C15 -0.052 -0.034 -0.006
C16 0.003 0.008 -0.013
H17 0.012 0.018 -0.001
H18 -0.015 -0.009 0.001
H19 -0.009 -0.041 0.014
H20 0.026 0.009 -0.014
H21 -0.003 0.007 0.036
H22 -0.018 -0.043 0.017
H23 -0.016 -0.007 -0.031
H24 0.006 0.021 0.003
H25 0.005 0.003 0.032
H26 0.007 0.017 -0.004
H27 -0.005 -0.015 -0.041
H28 -0.014 0.004 0.066

Forces:
O1 -0.578 -1.370 -0.330
C2 1.555 1.702 1.383
O3 -0.103 0.320 0.527
C4 -3.704 -0.307 -0.650
C5 0.472 -0.334 0.465
O6 0.580 0.022 -0.489
C7 0.030 1.337 2.167
C8 1.878 0.482 -3.815
O9 -1.484 -2.196 2.465
C10 -0.400 1.294 0.878
C11 -0.555 -0.885 -0.205
C12 2.796 0.093 0.746
C13 1.036 0.956 -1.194
C14 -3.671 -1.497 1.816
C15 4.409 1.350 -1.501
C16 -1.925 -0.832 1.601
H17 -0.173 -0.377 -0.614
H18 1.067 -0.595 -0.209
H19 1.462 0.930 -0.310
H20 -1.096 -0.944 -0.519
H21 0.118 0.266 -0.581
H22 0.290 0.250 -0.542
H23 0.185 -0.080 0.183
H24 -1.189 -0.250 0.023
H25 0.055 -0.006 -0.100
H26 0.275 0.034 -0.104
H27 -1.996 -0.287 0.351
H28 0.669 0.925 -1.441

Work:
O1 0.016
C2 0.030
O3 0.002
C4 0.098
C5 0.005
O6 0.009
C7 0.040
C8 0.090
O9 0.035
C10 0.010
C11 0.020
C12 0.054
C13 0.017
C14 0.096
C15 0.133
C16 0.017
H17 0.004
H18 0.005
H19 0.028
H20 0.015
H21 0.010
H22 0.013
H23 0.004
H24 0.006
H25 0.001
H26 -0.001
H27 0.000
H28 0.050

Sum of the work: 0.807 eV. Energy above the relaxed shape: 0.817 eV

# F/C=C\CS

Positions:
F1 0.284 1.915 0.923
C2 -0.693 1.395 0.021
C3 -0.722 0.143 -0.195
C4 0.205 -0.916 0.416
S5 1.210 -1.745 -0.789
H6 -1.258 2.170 -0.443
H7 -1.409 -0.142 -0.986
H8 -0.432 -1.692 0.896
H9 0.803 -0.491 1.279
H10 1.820 -0.571 -1.136

Displacements:
F1 0.032 -0.008 -0.034
C2 -0.077 -0.032 -0.037
C3 -0.036 0.013 0.011
C4 0.029 -0.012 -0.013
S5 -0.035 0.005 -0.010
H6 -0.039 -0.025 -0.044
H7 -0.009 0.038 -0.031
H8 -0.002 0.012 0.043
H9 0.021 -0.009 0.055
H10 -0.077 0.084 0.046

Forces:
F1 -1.612 -0.492 -1.222
C2 2.343 3.575 2.199
C3 0.366 -3.794 -0.767
C4 -1.290 0.752 1.860
S5 0.691 0.740 -0.502
H6 -0.222 0.332 -0.036
H7 0.007 -0.361 0.243
H8 0.377 0.352 -0.457
H9 -0.560 -0.317 -1.256
H10 -0.100 -0.787 -0.061

Work:
F1 0.003
C2 0.188
C3 0.035
C4 0.035
S5 0.008
H6 -0.001
H7 0.011
H8 0.008
H9 0.039
H10 0.031

Sum of the work: 0.357 eV. Energy above the relaxed shape: 0.360 eV

# CSCC(=S)OCC(C)=O

Positions:
C1 1.734 -0.637 -2.317
S2 1.889 -1.461 -0.802
C3 0.105 -2.087 -0.676
C4 -0.770 -0.831 -0.270
S5 -1.528 0.085 -1.385
O6 -0.771 -0.761 1.086
C7 -1.719 0.382 1.632
C8 -0.960 1.592 1.511
C9 0.578 1.660 1.251
O10 -1.547 2.690 1.760
H11 1.539 -1.354 -3.217
H12 1.126 0.234 -2.356
H13 2.712 -0.302 -2.369
H14 0.003 -2.903 0.039
H15 -0.307 -2.361 -1.556
H16 -1.817 0.041 2.658
H17 -2.664 0.424 1.228
H18 0.780 1.360 0.375
H19 0.952 2.638 1.328
H20 1.050 1.031 1.978

Displacements:
C1 -0.050 -0.042 -0.031
S2 0.123 0.030 -0.079
C3 0.074 -0.074 0.000
C4 0.084 0.041 0.006
S5 0.108 -0.011 -0.055
O6 0.097 -0.014 0.034
C7 -0.091 0.061 0.013
C8 -0.003 -0.094 -0.011
C9 0.057 -0.077 -0.018
O10 0.086 0.025 0.028
H11 0.037 -0.102 -0.112
H12 0.006 -0.032 -0.098
H13 -0.096 -0.043 0.061
H14 0.025 -0.100 -0.033
H15 -0.047 0.034 0.094
H16 -0.100 -0.024 -0.015
H17 -0.052 0.044 0.065
H18 0.013 0.095 0.056
H19 0.106 -0.135 0.055
H20 0.006 -0.141 -0.063

Forces:
C1 -0.512 -1.707 -2.367
S2 -2.109 -1.532 1.158
C3 0.761 2.872 3.098
C4 1.088 -2.322 0.833
S5 0.007 0.111 0.524
O6 -2.507 1.832 -0.871
C7 3.257 -3.482 0.766
C8 0.816 6.361 0.816
C9 -3.303 0.745 5.870
O10 1.098 -3.125 -0.716
H11 0.202 1.357 1.637
H12 -0.881 0.404 0.148
H13 2.090 0.868 -0.889
H14 0.264 0.326 0.190
H15 -0.528 -1.088 -3.178
H16 0.198 0.258 0.234
H17 -1.808 -0.151 -1.522
H18 1.515 -2.689 -6.482
H19 -0.075 1.399 0.464
H20 0.427 -0.435 0.286

Work:
C1 -0.085
S2 0.198
C3 0.078
C4 -0.001
S5 0.015
O6 0.149
C7 0.249
C8 0.305
C9 0.176
O10 0.002
H11 0.157
H12 0.016
H13 0.146
H14 0.016
H15 0.155
H16 0.015
H17 0.006
H18 0.299
H19 0.086
H20 -0.023

Sum of the work: 1.960 eV. Energy above the relaxed shape: 1.976 eV

# [N-]=[N+]=NC[C@@H]1CO1

Positions:
N1 -3.012 -0.152 -0.048
N2 -1.996 -0.547 0.255
N3 -0.953 -1.021 0.725
C4 0.151 -1.108 -0.235
C5 0.848 0.210 -0.448
C6 0.789 1.288 0.533
O7 -0.002 1.330 -0.664
H8 -0.200 -1.492 -1.195
H9 0.856 -1.825 0.178
H10 1.704 0.163 -1.113
H11 0.166 1.123 1.532
H12 1.590 2.014 0.570

Displacements:
N1 0.000 0.000 0.000
N2 0.000 0.000 0.000
N3 0.000 0.000 0.000
C4 0.000 0.000 0.000
C5 0.000 0.000 0.000
C6 0.000 0.000 0.000
O7 0.000 0.000 0.000
H8 0.000 0.000 0.000
H9 0.000 0.000 0.000
H10 0.000 0.000 0.000
H11 -0.057 -0.015 0.090
H12 0.000 0.000 0.000

Forces:
N1 -0.071 0.023 -0.020
N2 0.104 -0.029 0.033
N3 -0.041 -0.010 -0.027
C4 -0.019 -0.001 0.012
C5 -0.004 -0.028 0.069
C6 -1.432 -0.376 2.082
O7 0.017 0.033 0.093
H8 0.001 0.001 -0.003
H9 0.004 -0.006 -0.001
H10 0.009 -0.007 0.002
H11 1.468 0.378 -2.308
H12 -0.037 0.023 0.068

Work:
N1 0.000
N2 0.000
N3 0.000
C4 0.000
C5 0.000
C6 0.000
O7 0.000
H8 0.000
H9 0.000
H10 0.000
H11 0.149
H12 0.000

Sum of the work: 0.149 eV. Energy above the relaxed shape: 0.165 eV